Bonds broken and formed, calculated (gas phase, 298.15 K, bond dissociation enthalpies in kcal/mol, machine-learned potential, ±0.6 kcal/mol)

C=CC(CC#N)OC(=O)CC(F)(F)F + methane, C → C=CC(CC#N)OC(C)=O + CC(F)(F)F: ΔH -3.7 kcal/mol
  broken: C-C in C=CC(CC#N)OC(=O)CC(F)(F)F 93.3, C-H in methane, C 104.7
  formed: C-C in C=CC(CC#N)OC(C)=O 95.6, C-H in CC(F)(F)F 106.1

C=CC(CC#N)OC(=O)CC1CO1 + hydrogen bromide, Br → BrCC1CO1 + C=CC(CC#N)OC=O: ΔH 11.3 kcal/mol
  broken: C-C in C=CC(CC#N)OC(=O)CC1CO1 91.6, Br-H in hydrogen bromide, Br 87.2
  formed: C-Br in BrCC1CO1 68.1, C-H in C=CC(CC#N)OC=O 99.4